Bond lengths and angles (computed, isolated molecules, atoms numbered as in the SMILES, hydrogens last)

**CC(=O)N(C)[C@@H]1NCC[C@H]1C**

bond: length (Å)
C1-C2: 1.512
C2=O3: 1.223
C2-N4: 1.365
N4-C5: 1.450
N4-C6: 1.455
C6-N7: 1.463
N7-C8: 1.475
C8-C9: 1.528
C9-C10: 1.524
C10-C11: 1.515
C10-C6: 1.529

angle: value (degrees)
C1-C2-O3: 120.8
C1-C2-N4: 116.4
O3-C2-N4: 122.8
C2-N4-C5: 123.1
C2-N4-C6: 119.2
C5-N4-C6: 117.6
N4-C6-N7: 111.6
N4-C6-C10: 113.8
N7-C6-C10: 104.4
C6-N7-C8: 108.9
N7-C8-C9: 105.4
C8-C9-C10: 102.2
C9-C10-C11: 115.9
C9-C10-C6: 101.4

**NC[C@@H]1CCCOC[C@@H](/C=N/O)C1**

bond: length (Å)
N1-C2: 1.461
C2-C3: 1.526
C3-C4: 1.538
C4-C5: 1.527
C5-C6: 1.517
C6-O7: 1.423
O7-C8: 1.409
C8-C9: 1.531
C9-C10: 1.495
C10=N11: 1.273
N11-O12: 1.404
C9-C13: 1.531
C13-C3: 1.534

angle: value (degrees)
N1-C2-C3: 110.5
C2-C3-C4: 110.7
C2-C3-C13: 108.0
C4-C3-C13: 113.9
C3-C4-C5: 114.6
C4-C5-C6: 116.0
C5-C6-O7: 111.0
C6-O7-C8: 114.7
O7-C8-C9: 114.5
C8-C9-C10: 107.9
C8-C9-C13: 114.2
C10-C9-C13: 109.4
C9-C10-N11: 119.9
C10-N11-O12: 110.7

**NC[C@@H]1CCCOC[C@@H](/C=N\O)C1**

bond: length (Å)
N1-C2: 1.462
C2-C3: 1.526
C3-C4: 1.533
C4-C5: 1.525
C5-C6: 1.519
C6-O7: 1.419
O7-C8: 1.417
C8-C9: 1.524
C9-C10: 1.502
C10=N11: 1.277
N11-O12: 1.409
C9-C13: 1.539
C13-C3: 1.540

angle: value (degrees)
N1-C2-C3: 111.3
C2-C3-C4: 110.1
C2-C3-C13: 109.3
C4-C3-C13: 113.3
C3-C4-C5: 116.5
C4-C5-C6: 115.5
C5-C6-O7: 114.7
C6-O7-C8: 115.1
O7-C8-C9: 111.1
C8-C9-C10: 109.2
C8-C9-C13: 114.6
C10-C9-C13: 110.4
C9-C10-N11: 126.7
C10-N11-O12: 111.2

**NC[C@@H]1CCCOC[C@H](/C=N\O)C1**

bond: length (Å)
N1-C2: 1.462
C2-C3: 1.523
C3-C4: 1.533
C4-C5: 1.525
C5-C6: 1.519
C6-O7: 1.417
O7-C8: 1.413
C8-C9: 1.526
C9-C10: 1.498
C10=N11: 1.277
N11-O12: 1.408
C9-C13: 1.536
C13-C3: 1.540

angle: value (degrees)
N1-C2-C3: 110.6
C2-C3-C4: 109.3
C2-C3-C13: 110.4
C4-C3-C13: 113.0
C3-C4-C5: 116.4
C4-C5-C6: 115.3
C5-C6-O7: 114.7
C6-O7-C8: 115.5
O7-C8-C9: 111.2
C8-C9-C10: 109.0
C8-C9-C13: 114.5
C10-C9-C13: 109.8
C9-C10-N11: 126.8
C10-N11-O12: 111.1